Conformers, computed (gas phase, atoms numbered as in the SMILES, hydrogens last, from a machine-learned potential, ±0.4 kJ/mol):

C[C@@H]1NCCCC[C@@](CN(C)C)(C(C)(C)F)N1

conformer	shape	relative energy (kJ/mol)
1	C7-C8-C9-N10 -75°; C8-C9-N10-C11 -117°; C7-C8-C13-C14 -59°	0.0
2	C7-C8-C9-N10 167°; C8-C9-N10-C11 -162°; C7-C8-C13-C14 -66°	2.3
3	C7-C8-C9-N10 -90°; C8-C9-N10-C11 -103°; C7-C8-C13-C14 169°; hydrogen bond N17-H···N10 2.13 Å	10.8
4	C7-C8-C9-N10 -150°; C8-C9-N10-C11 95°; C7-C8-C13-C14 60°	17.3
5	C7-C8-C9-N10 -166°; C8-C9-N10-C11 115°; C7-C8-C13-C14 33°	19.1

C[C@@H]1NCCCC[C@](CN(C)C)(C(C)(C)F)N1

conformer	shape	relative energy (kJ/mol)
1	C7-C8-C9-N10 171°; C8-C9-N10-C11 93°; C7-C8-C13-C14 70°	0.0
2	C7-C8-C9-N10 -164°; C8-C9-N10-C11 168°; C7-C8-C13-C14 74°	2.1
3	C7-C8-C9-N10 -54°; C8-C9-N10-C11 -133°; C7-C8-C13-C14 60°	5.8
4	C7-C8-C9-N10 -164°; C8-C9-N10-C11 164°; C7-C8-C13-C14 -54°	8.1
5	C7-C8-C9-N10 53°; C8-C9-N10-C11 139°; C7-C8-C13-C14 55°	8.2

C[C@@]12N[C@@H]([C@@H](N)O)CC[C@H]1CCS2

conformer	shape	relative energy (kJ/mol)
1	N3-C4-C5-N6 -67°; C4-C5-N6-H20 -177°; C4-C5-O7-H22 -46°; hydrogen bond O7-H···N3 2.25 Å	0.0
2	N3-C4-C5-N6 -68°; C4-C5-N6-H20 -72°; C4-C5-O7-H22 -42°; hydrogen bond O7-H···N3 2.12 Å	3.9
3	N3-C4-C5-N6 -165°; C4-C5-N6-H20 -175°; C4-C5-O7-H22 58°	4.7
4	N3-C4-C5-N6 -58°; C4-C5-N6-H20 30°; C4-C5-O7-H22 -155°	7.0
5	N3-C4-C5-N6 -175°; C4-C5-N6-H20 -175°; C4-C5-O7-H22 29°; hydrogen bond O7-H···N3 2.13 Å	8.0

C[C@@]12N[C@@H]([C@H](N)O)CC[C@H]1CCS2

conformer	shape	relative energy (kJ/mol)
1	N3-C4-C5-N6 178°; C4-C5-N6-H20 -74°; C4-C5-O7-H22 -41°; hydrogen bond O7-H···N3 2.15 Å	0.0
2	N3-C4-C5-N6 62°; C4-C5-N6-H20 78°; C4-C5-O7-H22 37°; hydrogen bond O7-H···N3 2.21 Å	7.0
3	N3-C4-C5-N6 -56°; C4-C5-N6-H20 73°; C4-C5-O7-H22 165°	8.5
4	N3-C4-C5-N6 -64°; C4-C5-N6-H20 -69°; C4-C5-O7-H22 -71°	12.5

C[C@@]12N[C@H]([C@@H](N)O)CC[C@@H]1CCS2

conformer	shape	relative energy (kJ/mol)
1	N3-C4-C5-N6 -54°; C4-C5-N6-H20 31°; C4-C5-O7-H22 -157°; C1 on C2 axial; S13 on C2 equatorial; C5 on C4 equatorial; C11 on C10 axial	0.0
2	N3-C4-C5-N6 60°; C4-C5-N6-H20 -178°; C4-C5-O7-H22 -59°; C1 on C2 axial; S13 on C2 equatorial; C5 on C4 equatorial; C11 on C10 axial	6.8
3	N3-C4-C5-N6 60°; C4-C5-N6-H20 40°; C4-C5-O7-H22 -163°; C1 on C2 axial; S13 on C2 equatorial; C5 on C4 equatorial; C11 on C10 axial	8.0
4	N3-C4-C5-N6 -61°; C4-C5-N6-H20 -173°; C4-C5-O7-H22 -44°	9.0

C[C@@]12N[C@H]([C@@H](N)O)CC[C@H]1CCS2

conformer	shape	relative energy (kJ/mol)
1	N3-C4-C5-N6 -63°; C4-C5-N6-H20 -169°; C4-C5-O7-H22 -41°; C1 on C2 axial; S13 on C2 equatorial; C5 on C4 equatorial; C11 on C10 equatorial; hydrogen bond O7-H···N3 2.29 Å	0.0
2	N3-C4-C5-N6 -54°; C4-C5-N6-H20 -91°; C4-C5-O7-H22 -156°; C1 on C2 axial; S13 on C2 equatorial; C5 on C4 equatorial; C11 on C10 equatorial	1.0
3	N3-C4-C5-N6 -179°; C4-C5-N6-H20 -172°; C4-C5-O7-H22 37°; C1 on C2 axial; S13 on C2 equatorial; C5 on C4 equatorial; C11 on C10 equatorial; hydrogen bond O7-H···N3 2.16 Å	1.2
4	N3-C4-C5-N6 60°; C4-C5-N6-H20 50°; C4-C5-O7-H22 -165°; C1 on C2 axial; S13 on C2 equatorial; C5 on C4 equatorial; C11 on C10 equatorial	6.4
5	N3-C4-C5-N6 63°; C4-C5-N6-H20 71°; C4-C5-O7-H22 68°; C1 on C2 axial; S13 on C2 equatorial; C5 on C4 equatorial; C11 on C10 equatorial	7.7